**Torsional energies, computed (gas phase, the rest relaxed at each angle, atoms numbered as in the SMILES, hydrogens last, ±0.1 kcal/mol)**

CC(C)c1ccco1

C1-C2-C4-C5 angle (degrees)  torsional energy (kcal/mol)
0                            0.0
60                           1.5
120                          0.0
180                          2.0
240                          0.0
300                          1.5

NC(=O)c1cc(=O)cco1

N1-C2-C4-C5 angle (degrees)  torsional energy (kcal/mol)
0                            3.6
60                           4.4
120                          4.4
180                          0.0
240                          4.4
300                          4.4

N#CC[C@@H]1CO1

C2-C3-C4-C5 angle (degrees)  torsional energy (kcal/mol)
0                            0.7
60                           2.8
120                          2.0
180                          1.8
240                          0.8
300                          1.3